# Bond lengths and angles (computed, gas phase, atoms numbered as in the SMILES, hydrogens last)

## C#CC[P@H]Cc1ccccc1

bond: length (Å)
C1#C2: 1.207
C2-C3: 1.453
C3-P4: 1.862
P4-C5: 1.855
C5-C6: 1.502
C6:C7: 1.395
C7:C8: 1.391
C8:C9: 1.390
C9:C10: 1.391
C10:C11: 1.389
C11:C6: 1.396
C1-H12: 1.062
C3-H13: 1.090
C3-H14: 1.091
P4-H15: 1.414
C5-H16: 1.091
C5-H17: 1.089
C7-H18: 1.083
C8-H19: 1.081
C9-H20: 1.081
C10-H21: 1.081
C11-H22: 1.083

angle: value (degrees)
C1-C2-C3: 177.5
C2-C3-P4: 114.8
C3-P4-C5: 99.9
P4-C5-C6: 110.0
C5-C6-C7: 120.6
C5-C6-C11: 120.6
C7-C6-C11: 118.7
C6-C7-C8: 120.6
C7-C8-C9: 120.2
C8-C9-C10: 119.6
C9-C10-C11: 120.1
C10-C11-C6: 120.7

## N/C(=N\O)c1cccc(C(=O)O[C@H](N)c2cnnc(O)n2)c1

bond: length (Å)
N1-C2: 1.372
C2=N3: 1.287
N3-O4: 1.415
C2-C5: 1.477
C5:C6: 1.399
C6:C7: 1.387
C7:C8: 1.391
C8:C9: 1.392
C9-C10: 1.484
C10=O11: 1.207
C10-O12: 1.347
O12-C13: 1.443
C13-N14: 1.421
C13-C15: 1.510
C15:C16: 1.401
C16:N17: 1.324
N17:N18: 1.330
N18:C19: 1.328
C19-O20: 1.332
C19:N21: 1.333
C9:C22: 1.394
C22:C5: 1.391
N21:C15: 1.319
N1-H23: 1.004
N1-H24: 1.006
O4-H25: 0.958
C6-H26: 1.080
C7-H27: 1.080
C8-H28: 1.079
C13-H29: 1.094
N14-H30: 1.008
N14-H31: 1.011
C16-H32: 1.078
O20-H33: 0.965
C22-H34: 1.081

angle: value (degrees)
N1-C2-N3: 124.1
N1-C2-C5: 118.5
N3-C2-C5: 117.4
C2-N3-O4: 109.2
C2-C5-C6: 120.2
C2-C5-C22: 120.6
C6-C5-C22: 119.3
C5-C6-C7: 120.4
C6-C7-C8: 120.4
C7-C8-C9: 119.4
C8-C9-C10: 122.1
C8-C9-C22: 120.4
C10-C9-C22: 117.6
C9-C10-O11: 124.5

## CN/C(=C/[C@H]1CCN[C@H](C)[C@H]2CCCC[C@H]2[C@@H]1OC)[C@H]1CSCS1

bond: length (Å)
C1-N2: 1.444
N2-C3: 1.387
C3=C4: 1.346
C4-C5: 1.509
C5-C6: 1.534
C6-C7: 1.521
C7-N8: 1.465
N8-C9: 1.464
C9-C10: 1.532
C9-C11: 1.535
C11-C12: 1.537
C12-C13: 1.526
C13-C14: 1.526
C14-C15: 1.527
C15-C16: 1.530
C16-C17: 1.535
C17-O18: 1.429
O18-C19: 1.408
C3-C20: 1.503
C20-C21: 1.539
C21-S22: 1.805
S22-C23: 1.795
C23-S24: 1.812
C17-C5: 1.565
S24-C20: 1.840
C16-C11: 1.540
C1-H25: 1.096
C1-H26: 1.091
C1-H27: 1.087
N2-H28: 1.009
C4-H29: 1.084
C5-H30: 1.094
C6-H31: 1.094
C6-H32: 1.095
C7-H33: 1.092
C7-H34: 1.094
N8-H35: 1.009
C9-H36: 1.091
C10-H37: 1.091
C10-H38: 1.091
C10-H39: 1.089
C11-H40: 1.094
C12-H41: 1.094
C12-H42: 1.090
C13-H43: 1.093
C13-H44: 1.091
C14-H45: 1.091
C14-H46: 1.095
C15-H47: 1.089
C15-H48: 1.094
C16-H49: 1.100
C17-H50: 1.093
C19-H51: 1.093
C19-H52: 1.095
C19-H53: 1.088
C20-H54: 1.084
C21-H55: 1.087
C21-H56: 1.089
C23-H57: 1.088
C23-H58: 1.088

angle: value (degrees)
C1-N2-C3: 119.1
N2-C3-C4: 123.7
N2-C3-C20: 114.2
C4-C3-C20: 121.9
C3-C4-C5: 126.0
C4-C5-C6: 107.1
C4-C5-C17: 113.9
C6-C5-C17: 112.0
C5-C6-C7: 117.1
C6-C7-N8: 112.5
C7-N8-C9: 116.1
N8-C9-C10: 112.9
N8-C9-C11: 110.4
C10-C9-C11: 112.1

## CP(C)C(=C=O)C[C@H]1CO1

bond: length (Å)
C1-P2: 1.837
P2-C3: 1.836
P2-C4: 1.827
C4=C5: 1.312
C5=O6: 1.166
C4-C7: 1.512
C7-C8: 1.503
C8-C9: 1.461
C9-O10: 1.432
O10-C8: 1.430
C1-H11: 1.090
C1-H12: 1.089
C1-H13: 1.091
C3-H14: 1.088
C3-H15: 1.091
C3-H16: 1.091
C7-H17: 1.092
C7-H18: 1.091
C8-H19: 1.085
C9-H20: 1.082
C9-H21: 1.083

angle: value (degrees)
C1-P2-C3: 99.0
C1-P2-C4: 101.2
C3-P2-C4: 102.6
P2-C4-C5: 116.7
P2-C4-C7: 120.7
C5-C4-C7: 122.6
C4-C5-O6: 176.1
C4-C7-C8: 112.3
C7-C8-C9: 121.6
C7-C8-O10: 115.7
C9-C8-O10: 59.4
C8-C9-O10: 59.2
C9-O10-C8: 61.4